Distorted molecules: calculated positions (Å) and forces (meV/Å, ±9); atoms in the order of the SMILES, hydrogens last

**O=C/C=C\c1cccc(B(O)O)c1**

Energy above the relaxed shape: 3163 meV

Positions:
O1 -2.410 1.341 3.252
C2 -1.480 0.879 2.623
C3 -0.087 1.284 2.856
C4 0.966 0.906 2.110
C5 0.943 0.146 0.853
C6 1.947 -0.799 0.615
C7 1.953 -1.549 -0.553
C8 0.966 -1.348 -1.511
C9 -0.031 -0.385 -1.319
B10 -0.847 -0.427 -2.476
O11 -2.048 0.841 -2.158
O12 -1.097 -0.905 -3.530
C13 -0.024 0.355 -0.134
H14 -1.649 0.096 1.870
H15 0.070 1.886 3.742
H16 1.954 1.178 2.467
H17 2.718 -0.952 1.360
H18 2.727 -2.285 -0.716
H19 0.970 -1.928 -2.423
H20 -2.711 0.968 -2.837
H21 -1.785 -0.722 -4.170
H22 -0.767 1.129 0.005

Forces:
O1 96 -29 -16
C2 -133 14 -1
C3 57 -9 -2
C4 -31 58 45
C5 -168 -35 -235
C6 39 -155 -169
C7 266 -146 97
C8 739 -119 800
C9 3571 -1702 2228
B10 -6071 9398 6133
O11 2172 -1884 49
O12 -430 -5682 -9158
C13 -427 374 -47
H14 -14 -1 -9
H15 3 -5 -10
H16 -10 2 -27
H17 -6 -8 -20
H18 27 1 26
H19 96 -97 -18
H20 24 -139 -174
H21 224 216 622
H22 -25 -48 -113

**N#Cc1ccc(/C=C\c2ccc(Cl)cc2)cc1**

Energy above the relaxed shape: 448 meV

Positions:
N1 -3.344 4.686 0.699
C2 -2.675 3.762 0.901
C3 -1.846 2.620 1.150
C4 -0.872 2.671 2.148
C5 -0.078 1.560 2.387
C6 -0.223 0.394 1.629
C7 0.629 -0.768 1.930
C8 1.164 -1.647 1.067
C9 1.114 -1.704 -0.461
C10 1.288 -0.419 -1.121
C11 1.260 -0.413 -2.508
C12 1.072 -1.608 -3.190
Cl13 1.027 -1.604 -4.919
C14 0.933 -2.807 -2.506
C15 0.971 -2.800 -1.117
C16 -1.217 0.352 0.645
C17 -2.022 1.453 0.403
H18 -0.749 3.573 2.731
H19 0.672 1.596 3.165
H20 0.834 -0.925 2.983
H21 1.701 -2.486 1.494
H22 1.444 0.508 -0.589
H23 1.387 0.507 -3.060
H24 0.801 -3.728 -3.053
H25 0.868 -3.733 -0.579
H26 -1.362 -0.552 0.071
H27 -2.789 1.416 -0.356

Forces:
N1 -2 2 0
C2 0 1 -4
C3 -8 11 8
C4 22 -14 14
C5 -38 16 -29
C6 -21 -2 30
C7 -4 -4 -280
C8 -88 -812 -1114
C9 843 7284 4444
C10 -239 -1684 -663
C11 86 532 581
C12 -94 -788 30
Cl13 4 23 -13
C14 13 195 -941
C15 -578 -4480 -2193
C16 3 -21 -29
C17 18 16 9
H18 -2 -10 -10
H19 15 1 16
H20 67 16 -43
H21 61 11 138
H22 -30 -210 191
H23 4 18 -43
H24 -2 17 -27
H25 -22 -111 -68
H26 5 -3 9
H27 -12 -6 -13